# Vibrations (computed, gas phase, harmonic)

## C#CCC(=O)CCC(=O)C(F)F, C8H8F2O2

Vibrational wavenumbers, cm⁻¹: 19, 27, 44, 53, 96, 116, 181, 207, 255, 290, 321, 375, 420, 433, 502, 560, 584, 649, 652, 665, 693, 753, 775, 862, 958, 984, 996, 1060, 1104, 1142, 1152, 1194, 1225, 1227, 1268, 1309, 1374, 1381, 1396, 1418, 1447, 1454, 1459, 1781, 1792, 2179, 3041, 3058, 3063, 3102, 3111, 3120, 3133, 3461
Zero-point energy: 382 kJ/mol
Entropy at 298.15 K (vibrations below 60 cm^-1 counted as 60): 474.1 J/(mol K)
Rotational constants (GHz): 2.274, 0.407, 0.389

## C#CCC(=O)CCC(=O)C=C, C9H10O2

Vibrational wavenumbers, cm⁻¹: 29, 45, 53, 89, 120, 128, 209, 242, 309, 324, 363, 413, 439, 500, 531, 570, 643, 644, 660, 709, 746, 781, 865, 966, 976, 980, 989, 1006, 1025, 1066, 1152, 1204, 1220, 1230, 1266, 1306, 1307, 1390, 1407, 1449, 1455, 1458, 1465, 1667, 1733, 1780, 2178, 3044, 3054, 3060, 3101, 3118, 3121, 3160, 3189, 3251, 3462
Zero-point energy: 435 kJ/mol
Entropy at 298.15 K (vibrations below 60 cm^-1 counted as 60): 454.8 J/(mol K)
Rotational constants (GHz): 2.695, 0.526, 0.520

## C#CCC(=O)CCC(=O)CC(=O)O, C9H10O4

Vibrational wavenumbers, cm⁻¹: 14, 24, 46, 71, 81, 109, 121, 177, 259, 283, 316, 332, 391, 401, 428, 451, 515, 568, 620, 646, 653, 668, 700, 752, 829, 844, 857, 888, 903, 978, 993, 1007, 1042, 1109, 1146, 1193, 1205, 1245, 1264, 1280, 1313, 1350, 1393, 1416, 1429, 1447, 1457, 1461, 1463, 1750, 1772, 1840, 2181, 3039, 3043, 3049, 3063, 3104, 3114, 3117, 3117, 3461, 3500
Zero-point energy: 462 kJ/mol
Entropy at 298.15 K (vibrations below 60 cm^-1 counted as 60): 491.3 J/(mol K)
Rotational constants (GHz): 2.527, 0.308, 0.305

## C#CCC(=O)CCC(=O)COC, C9H12O3

Vibrational wavenumbers, cm⁻¹: 22, 40, 46, 65, 100, 114, 153, 184, 224, 254, 295, 322, 359, 400, 430, 450, 501, 534, 595, 647, 661, 678, 746, 749, 848, 886, 966, 982, 994, 1030, 1063, 1134, 1146, 1184, 1193, 1215, 1219, 1239, 1264, 1308, 1312, 1371, 1385, 1410, 1445, 1454, 1459, 1471, 1490, 1509, 1524, 1768, 1777, 2179, 3006, 3024, 3040, 3051, 3060, 3070, 3086, 3106, 3119, 3126, 3148, 3463
Zero-point energy: 509 kJ/mol
Entropy at 298.15 K (vibrations below 60 cm^-1 counted as 60): 486.7 J/(mol K)
Rotational constants (GHz): 2.179, 0.440, 0.420

## C#CCC(=O)CCC(=O)OC, C8H10O3

Vibrational wavenumbers, cm⁻¹: 17, 44, 51, 87, 122, 151, 169, 209, 259, 311, 325, 355, 434, 467, 509, 572, 645, 660, 661, 689, 764, 826, 895, 970, 986, 998, 1033, 1073, 1156, 1186, 1207, 1218, 1227, 1244, 1274, 1307, 1393, 1414, 1455, 1459, 1464, 1482, 1497, 1509, 1781, 1786, 2178, 3042, 3058, 3067, 3076, 3111, 3120, 3127, 3150, 3183, 3465
Zero-point energy: 436 kJ/mol
Entropy at 298.15 K (vibrations below 60 cm^-1 counted as 60): 459.8 J/(mol K)
Rotational constants (GHz): 2.678, 0.512, 0.509